Relaxed molecules, calculated positions (nm). Atoms in the order of the SMILES, hydrogens last

C1: at (0.3375, -0.0286, 0.2513)
C2: at (0.2515, -0.0471, 0.1347)
C3: at (0.1818, -0.0627, 0.0373)
C4: at (0.0932, -0.0807, -0.0780)
C5: at (-0.0198, -0.1798, -0.0467)
C6: at (-0.1167, -0.0988, 0.0404)
C7: at (-0.0963, 0.0497, -0.0010)
C8: at (-0.2250, 0.1132, -0.0460)
C9: at (-0.2342, 0.2076, -0.1571)
O10: at (-0.2761, 0.0714, -0.1730)
C11: at (0.0137, 0.0471, -0.1081)
H12: at (0.3067, 0.0587, 0.3085)
H13: at (0.3331, -0.1153, 0.3169)
H14: at (0.4411, -0.0143, 0.2210)
H15: at (0.1523, -0.1124, -0.1639)
H16: at (-0.0680, -0.2077, -0.1405)
H17: at (0.0159, -0.2703, 0.0020)
H18: at (-0.2198, -0.1305, 0.0257)
H19: at (-0.0925, -0.1119, 0.1457)
H20: at (-0.0609, 0.1062, 0.0855)
H21: at (-0.3020, 0.1192, 0.0303)
H22: at (-0.3145, 0.2801, -0.1593)
H23: at (-0.1447, 0.2340, -0.2119)
H24: at (0.0758, 0.1365, -0.1075)
H25: at (-0.0319, 0.0361, -0.2067)

Bonds of each atom but hydrogen, with their lengths:
C1: C2 0.1461, H12 0.1088, H13 0.1088, H14 0.1089
C2: C1 0.1461, C3 0.1208
C3: C2 0.1208, C4 0.1465
C4: C3 0.1465, C5 0.1535, C11 0.1535, H15 0.1090
C5: C4 0.1535, C6 0.1534, H16 0.1091, H17 0.1088
C6: C5 0.1534, C7 0.1555, H18 0.1089, H19 0.1088
C7: C6 0.1555, C8 0.1504, C11 0.1535, H20 0.1092
C8: C7 0.1504, C9 0.1461, O10 0.1431, H21 0.1086
C9: C8 0.1461, O10 0.1434, H22 0.1082, H23 0.1082
O10: C8 0.1431, C9 0.1434
C11: C4 0.1535, C7 0.1535, H24 0.1089, H25 0.1092

Triple bond: C2#C3

SMILES: CC#C[C@H]1CC[C@H]([C@H]2CO2)C1


N1: at (-0.0867, -0.2374, -0.1623)
C2: at (0.0251, -0.2562, -0.0706)
C3: at (0.1138, -0.1322, -0.0713)
C4: at (0.2386, -0.1535, 0.0124)
F5: at (0.3121, -0.2595, -0.0388)
C6: at (0.0402, -0.0100, -0.0219)
C7: at (0.0226, 0.1005, -0.1050)
C8: at (-0.0449, 0.2136, -0.0605)
C9: at (-0.0954, 0.2169, 0.0689)
C10: at (-0.1726, 0.3364, 0.1160)
F11: at (-0.1597, 0.3555, 0.2478)
F12: at (-0.3039, 0.3230, 0.0917)
F13: at (-0.1332, 0.4488, 0.0554)
C14: at (-0.0792, 0.1076, 0.1532)
C15: at (-0.0119, -0.0050, 0.1077)
H16: at (-0.1501, -0.1670, -0.1268)
H17: at (-0.1398, -0.3229, -0.1715)
H18: at (-0.0053, -0.2779, 0.0326)
H19: at (0.0841, -0.3409, -0.1054)
H20: at (0.1448, -0.1143, -0.1744)
H21: at (0.2138, -0.1779, 0.1158)
H22: at (0.3023, -0.0650, 0.0108)
H23: at (0.0616, 0.0977, -0.2057)
H24: at (-0.0578, 0.2987, -0.1258)
H25: at (-0.1184, 0.1107, 0.2538)
H26: at (-0.0002, -0.0896, 0.1740)

Bonds of each atom but hydrogen, with their lengths:
N1: C2 0.1458, H16 0.1012, H17 0.1011
C2: N1 0.1458, C3 0.1525, H18 0.1098, H19 0.1089
C3: C2 0.1525, C4 0.1518, C6 0.1510, H20 0.1091
C4: C3 0.1518, F5 0.1388, H21 0.1091, H22 0.1091
F5: C4 0.1388
C6: C3 0.1510, C7 0.1394, C15 0.1398
C7: C6 0.1394, C8 0.1390, H23 0.1080
C8: C7 0.1390, C9 0.1389, H24 0.1080
C9: C8 0.1389, C10 0.1499, C14 0.1390
C10: C9 0.1499, F11 0.1338, F12 0.1342, F13 0.1336
F11: C10 0.1338
F12: C10 0.1342
F13: C10 0.1336
C14: C9 0.1390, C15 0.1388, H25 0.1080
C15: C6 0.1398, C14 0.1388, H26 0.1081

Aromatic bonds: C6:C7, C6:C15, C7:C8, C8:C9, C9:C14, C14:C15

SMILES: NC[C@H](CF)c1ccc(C(F)(F)F)cc1


C1: at (0.0128, 0.0304, 0.3061)
C2: at (0.0673, -0.0735, 0.2103)
C3: at (0.0456, -0.2163, 0.2572)
O4: at (0.0535, -0.2590, 0.3694)
N5: at (0.0165, -0.2925, 0.1449)
C6: at (0.0038, -0.2193, 0.0282)
O7: at (-0.0108, -0.2650, -0.0821)
C8: at (0.0084, -0.0717, 0.0695)
O9: at (0.0874, 0.0080, -0.0147)
C10: at (0.0269, 0.0713, -0.1207)
C11: at (-0.0914, 0.0284, -0.1795)
C12: at (-0.1439, 0.1009, -0.2863)
C13: at (-0.0787, 0.2132, -0.3351)
C14: at (0.0408, 0.2538, -0.2763)
C15: at (0.0936, 0.1836, -0.1690)
H16: at (0.0350, 0.1305, 0.2697)
H17: at (0.0573, 0.0179, 0.4045)
H18: at (-0.0953, 0.0205, 0.3164)
H19: at (0.1755, -0.0619, 0.1995)
H20: at (0.0080, -0.3928, 0.1478)
H21: at (-0.0947, -0.0349, 0.0718)
H22: at (-0.1399, -0.0622, -0.1467)
H23: at (-0.2358, 0.0675, -0.3323)
H24: at (-0.1201, 0.2684, -0.4182)
H25: at (0.0927, 0.3410, -0.3133)
H26: at (0.1856, 0.2140, -0.1214)

Bonds of each atom but hydrogen, with their lengths:
C1: C2 0.1515, H16 0.1088, H17 0.1087, H18 0.1090
C2: C1 0.1515, C3 0.1519, C8 0.1526, H19 0.1094
C3: C2 0.1519, O4 0.1203, N5 0.1388
O4: C3 0.1203
N5: C3 0.1388, C6 0.1383, H20 0.1007
C6: N5 0.1383, O7 0.1203, C8 0.1533
O7: C6 0.1203
C8: C2 0.1526, C6 0.1533, O9 0.1403, H21 0.1095
O9: C8 0.1403, C10 0.1375
C10: O9 0.1375, C11 0.1389, C15 0.1393
C11: C10 0.1389, C12 0.1394, H22 0.1079
C12: C11 0.1394, C13 0.1387, H23 0.1081
C13: C12 0.1387, C14 0.1392, H24 0.1080
C14: C13 0.1392, C15 0.1387, H25 0.1080
C15: C10 0.1393, C14 0.1387, H26 0.1080

Double bonds: C3=O4, C6=O7
Aromatic bonds: C10:C11, C10:C15, C11:C12, C12:C13, C13:C14, C14:C15

SMILES: C[C@H]1C(=O)NC(=O)[C@@H]1Oc1ccccc1


C1: at (-0.1667, -0.0761, -0.2277)
O2: at (-0.1287, 0.0121, -0.1210)
C3: at (-0.0232, -0.0281, -0.0505)
O4: at (0.0390, -0.1292, -0.0748)
C5: at (0.0121, 0.0667, 0.0614)
C6: at (0.1614, 0.1006, 0.0545)
O7: at (0.2441, -0.0108, 0.0794)
C8: at (-0.0212, 0.0027, 0.1948)
F9: at (-0.1573, -0.0241, 0.2005)
H10: at (-0.0854, -0.0861, -0.2989)
H11: at (-0.2531, -0.0297, -0.2738)
H12: at (-0.1920, -0.1739, -0.1879)
H13: at (-0.0464, 0.1579, 0.0499)
H14: at (0.1845, 0.1744, 0.1312)
H15: at (0.1835, 0.1455, -0.0428)
H16: at (0.2137, -0.0816, 0.0214)
H17: at (0.0323, -0.0910, 0.2078)
H18: at (0.0033, 0.0707, 0.2763)

Bonds of each atom but hydrogen, with their lengths:
C1: O2 0.1436, H10 0.1085, H11 0.1084, H12 0.1086
O2: C1 0.1436, C3 0.1331
C3: O2 0.1331, O4 0.1212, C5 0.1508
O4: C3 0.1212
C5: C3 0.1508, C6 0.1533, C8 0.1517, H13 0.1090
C6: C5 0.1533, O7 0.1410, H14 0.1089, H15 0.1094
O7: C6 0.1410, H16 0.0964
C8: C5 0.1517, F9 0.1388, H17 0.1087, H18 0.1089
F9: C8 0.1388

Double bond: C3=O4

SMILES: COC(=O)[C@H](CO)CF